Bond strengths (computed, gas phase, 298.15 K, ±0.5 kcal/mol)

**CC(O)(O)CC#N**

bond  radicals formed                        bond dissociation enthalpy (kcal/mol)
C-C   methyl radical, [CH3] + N#CC[C](O)O    89.8
C-O   C[C](O)CC#N + hydroxyl radical, [OH]   100.5
C-C   C[C](O)O + [CH2]C#N                    82.0
C-C   [CH2]C(C)(O)O + [C]#N                  122.0
C-H   [CH2]C(O)(O)CC#N + hydrogen atom, [H]  103.7
O-H   CC([O])(O)CC#N + hydrogen atom, [H]    108.8
C-H   CC(O)(O)[CH]C#N + hydrogen atom, [H]   95.9

**OCc1ccc2nc(S)[nH]c2c1**

bond  radicals formed                                    bond dissociation enthalpy (kcal/mol)
C-O   hydroxyl radical, [OH] + [CH2]c1ccc2nc(S)[nH]c2c1  81.1
C-C   [CH2]O + Sc1nc2cc[c]cc2[nH]1                       99.7
C-S   OCc1ccc2n[c][nH]c2c1 + sulfanyl radical, [SH]      91.8
O-H   [O]Cc1ccc2nc(S)[nH]c2c1 + hydrogen atom, [H]       104.6
C-H   O[CH]c1ccc2nc(S)[nH]c2c1 + hydrogen atom, [H]      83.0
C-H   OCc1[c]cc2nc(S)[nH]c2c1 + hydrogen atom, [H]       113.1
C-H   OCc1c[c]c2nc(S)[nH]c2c1 + hydrogen atom, [H]       114.6
S-H   OCc1ccc2nc([S])[nH]c2c1 + hydrogen atom, [H]       78.6
N-H   OCc1ccc2c(c1)[N]C(S)=N2 + hydrogen atom, [H]       93.3
C-H   OCc1[c]c2[nH]c(S)nc2cc1 + hydrogen atom, [H]       114.5

**CC(=O)Oc1cc(O)ccn1**

bond  radicals formed                              bond dissociation enthalpy (kcal/mol)
C-C   methyl radical, [CH3] + O=[C]Oc1cc(O)ccn1    92.2
C-O   acetyl radical, C[C]=O + [O]c1cc(O)ccn1      80.9
C-O   CC([O])=O + Oc1c[c]ncc1                      98.3
C-O   CC(=O)Oc1c[c]ccn1 + hydroxyl radical, [OH]   113.0
C-H   [CH2]C(=O)Oc1cc(O)ccn1 + hydrogen atom, [H]  98.5
C-H   CC(=O)Oc1[c]c(O)ccn1 + hydrogen atom, [H]    113.6
O-H   CC(=O)Oc1cc([O])ccn1 + hydrogen atom, [H]    95.0
C-H   CC(=O)Oc1cc(O)[c]cn1 + hydrogen atom, [H]    115.0
C-H   CC(=O)Oc1cc(O)c[c]n1 + hydrogen atom, [H]    108.4

**CC#CC1NC1c1cccs1**

bond  radicals formed                            bond dissociation enthalpy (kcal/mol)
C-C   methyl radical, [CH3] + [C]#CC1NC1c1cccs1  124.0
C-C   [C]#CC + [CH]1NC1c1cccs1                   130.7
C-C   CC#CC1[CH]N1 + [c]1cccs1                   114.5
C-H   [CH2]C#CC1NC1c1cccs1 + hydrogen atom, [H]  90.2
C-H   CC#C[C]1NC1c1cccs1 + hydrogen atom, [H]    98.8
N-H   CC#CC1[N]C1c1cccs1 + hydrogen atom, [H]    96.8
C-H   CC#CC1N[C]1c1cccs1 + hydrogen atom, [H]    95.3
C-H   CC#CC1NC1c1[c]ccs1 + hydrogen atom, [H]    116.3
C-H   CC#CC1NC1c1c[c]cs1 + hydrogen atom, [H]    115.2
C-H   CC#CC1NC1c1cc[c]s1 + hydrogen atom, [H]    117.6